Effects of one substituent (calculated, gas phase, 298.15 K, ±2 kJ/mol)

Bond dissociation enthalpy:

{"substituent": "formyl", "molecule": "CN(CC=O)C(=O)CS", "product": "CN([CH]C=O)C(=O)CS + [H]", "bond_dissociation_enthalpy_kj_per_mol": 345.7}
{"substituent": "vinyl", "molecule": "C=CCN(C)C(=O)CS", "product": "C=C[CH]N(C)C(=O)CS + [H]", "bond_dissociation_enthalpy_kj_per_mol": 349.7}
{"substituent": "2-furyl", "molecule": "CN(Cc1ccco1)C(=O)CS", "product": "CN([CH]c1ccco1)C(=O)CS + [H]", "bond_dissociation_enthalpy_kj_per_mol": 352.6}
{"substituent": "phenyl", "molecule": "CN(Cc1ccccc1)C(=O)CS", "product": "CN([CH]c1ccccc1)C(=O)CS + [H]", "bond_dissociation_enthalpy_kj_per_mol": 354.9}
{"substituent": "acetyl", "molecule": "CC(=O)CN(C)C(=O)CS", "product": "CC(=O)[CH]N(C)C(=O)CS + [H]", "bond_dissociation_enthalpy_kj_per_mol": 363.5}
{"substituent": "carboxy", "molecule": "CN(CC(=O)O)C(=O)CS", "product": "CN([CH]C(=O)O)C(=O)CS + [H]", "bond_dissociation_enthalpy_kj_per_mol": 364.3}
{"substituent": "trimethylsilyl", "molecule": "CN(C[Si](C)(C)C)C(=O)CS", "product": "CN([CH][Si](C)(C)C)C(=O)CS + [H]", "bond_dissociation_enthalpy_kj_per_mol": 376.3}
{"substituent": "methylthio", "molecule": "CSCN(C)C(=O)CS", "product": "CS[CH]N(C)C(=O)CS + [H]", "bond_dissociation_enthalpy_kj_per_mol": 383.3}
{"substituent": "H", "molecule": "CN(C)C(=O)CS", "product": "[CH2]N(C)C(=O)CS + [H]", "bond_dissociation_enthalpy_kj_per_mol": 387.2}
{"substituent": "methyl", "molecule": "CCN(C)C(=O)CS", "product": "C[CH]N(C)C(=O)CS + [H]", "bond_dissociation_enthalpy_kj_per_mol": 389.9}
{"substituent": "mercapto", "molecule": "CN(CS)C(=O)CS", "product": "CN([CH]S)C(=O)CS + [H]", "bond_dissociation_enthalpy_kj_per_mol": 390.7}
{"substituent": "acetamido", "molecule": "CC(=O)NCN(C)C(=O)CS", "product": "CC(=O)N[CH]N(C)C(=O)CS + [H]", "bond_dissociation_enthalpy_kj_per_mol": 390.7}
{"substituent": "ethyl", "molecule": "CCCN(C)C(=O)CS", "product": "CC[CH]N(C)C(=O)CS + [H]", "bond_dissociation_enthalpy_kj_per_mol": 391.5}
{"substituent": "hydroxymethyl", "molecule": "CN(CCO)C(=O)CS", "product": "CN([CH]CO)C(=O)CS + [H]", "bond_dissociation_enthalpy_kj_per_mol": 393.4}
{"substituent": "isopropyl", "molecule": "CC(C)CN(C)C(=O)CS", "product": "CC(C)[CH]N(C)C(=O)CS + [H]", "bond_dissociation_enthalpy_kj_per_mol": 396.2}
{"substituent": "aminomethyl", "molecule": "CN(CCN)C(=O)CS", "product": "CN([CH]CN)C(=O)CS + [H]", "bond_dissociation_enthalpy_kj_per_mol": 399.3}
{"substituent": "benzyl", "molecule": "CN(CCc1ccccc1)C(=O)CS", "product": "CN([CH]Cc1ccccc1)C(=O)CS + [H]", "bond_dissociation_enthalpy_kj_per_mol": 399.7}
{"substituent": "acetoxy", "molecule": "CC(=O)OCN(C)C(=O)CS", "product": "CC(=O)O[CH]N(C)C(=O)CS + [H]", "bond_dissociation_enthalpy_kj_per_mol": 406.3}
{"substituent": "methylsulfonyl", "molecule": "CN(CS(C)(=O)=O)C(=O)CS", "product": "CN([CH]S(C)(=O)=O)C(=O)CS + [H]", "bond_dissociation_enthalpy_kj_per_mol": 408.8}
{"substituent": "nitro", "molecule": "CN(C[N+](=O)[O-])C(=O)CS", "product": "CN([CH][N+](=O)[O-])C(=O)CS + [H]", "bond_dissociation_enthalpy_kj_per_mol": 411.4}

Loss of hydrogen from the alcohol:

{"substituent": "cyclobutyl", "molecule": "CC(C)(C)C(O)CC1CCC1", "product": "CC(C)(C)C(=O)CC1CCC1 + [H][H]", "reaction_enthalpy_kj_per_mol": 56.7}
{"substituent": "H", "molecule": "CC(O)C(C)(C)C", "product": "CC(=O)C(C)(C)C + [H][H]", "reaction_enthalpy_kj_per_mol": 56.8}
{"substituent": "fluoromethyl", "molecule": "CC(C)(C)C(O)CCF", "product": "CC(C)(C)C(=O)CCF + [H][H]", "reaction_enthalpy_kj_per_mol": 62.0}
{"substituent": "methoxymethyl", "molecule": "COCCC(O)C(C)(C)C", "product": "COCCC(=O)C(C)(C)C + [H][H]", "reaction_enthalpy_kj_per_mol": 65.6}
{"substituent": "acetyl", "molecule": "CC(=O)CC(O)C(C)(C)C", "product": "CC(=O)CC(=O)C(C)(C)C + [H][H]", "reaction_enthalpy_kj_per_mol": 71.6}
{"substituent": "trifluoromethoxy", "molecule": "CC(C)(C)C(O)COC(F)(F)F", "product": "CC(C)(C)C(=O)COC(F)(F)F + [H][H]", "reaction_enthalpy_kj_per_mol": 81.5}

Proton affinity:

{"substituent": "cyano", "molecule": "CSc1ncccc1C#N", "product": "CSc1[nH+]cccc1C#N", "proton_affinity_kj_per_mol": 889.6}
{"substituent": "carboxy", "molecule": "CSc1ncccc1C(=O)O", "product": "CSc1[nH+]cccc1C(=O)O", "proton_affinity_kj_per_mol": 925.2}
{"substituent": "hydroxy", "molecule": "CSc1ncccc1O", "product": "CSc1[nH+]cccc1O", "proton_affinity_kj_per_mol": 934.3}
{"substituent": "acetoxy", "molecule": "CSc1ncccc1OC(C)=O", "product": "CSc1[nH+]cccc1OC(C)=O", "proton_affinity_kj_per_mol": 935.8}
{"substituent": "H", "molecule": "CSc1ccccn1", "product": "CSc1cccc[nH+]1", "proton_affinity_kj_per_mol": 936.9}
{"substituent": "methylthio", "molecule": "CSc1cccnc1SC", "product": "CSc1ccc[nH+]c1SC", "proton_affinity_kj_per_mol": 937.6}
{"substituent": "methyl", "molecule": "CSc1ncccc1C", "product": "CSc1[nH+]cccc1C", "proton_affinity_kj_per_mol": 945.9}
{"substituent": "cyclopropyl", "molecule": "CSc1ncccc1C1CC1", "product": "CSc1[nH+]cccc1C1CC1", "proton_affinity_kj_per_mol": 951.6}
{"substituent": "methoxy", "molecule": "COc1cccnc1SC", "product": "COc1ccc[nH+]c1SC", "proton_affinity_kj_per_mol": 951.6}
{"substituent": "amino", "molecule": "CSc1ncccc1N", "product": "CSc1[nH+]cccc1N", "proton_affinity_kj_per_mol": 952.2}
{"substituent": "tert-butyl", "molecule": "CSc1ncccc1C(C)(C)C", "product": "CSc1[nH+]cccc1C(C)(C)C", "proton_affinity_kj_per_mol": 953.2}
{"substituent": "benzyl", "molecule": "CSc1ncccc1Cc1ccccc1", "product": "CSc1[nH+]cccc1Cc1ccccc1", "proton_affinity_kj_per_mol": 953.4}
{"substituent": "dimethylamino", "molecule": "CSc1ncccc1N(C)C", "product": "CSc1[nH+]cccc1N(C)C", "proton_affinity_kj_per_mol": 957.6}